# Heats of reaction (computed, isolated molecules, 298.15 K, ±0.9 kcal/mol)

reaction                                                                                                      type                                             heat of reaction (kcal/mol)  ΔG (kcal/mol)
COC(=O)c1ccc2cccc(Cl)c2c1 + nitric acid, O[N+](=O)[O-] -> COC(=O)c1ccc2c([N+](=O)[O-])ccc(Cl)c2c1 + water, O  nitration of the aromatic ring with nitric acid  -25.2                        -23.8
COC(=O)c1ccc2cccc(F)c2c1 + chlorine, ClCl -> COC(=O)c1ccc2ccc(Cl)c(F)c2c1 + hydrogen chloride, Cl             chlorination of the aromatic ring                -26.6                        -26.1